**Conformers of c1ccc(S[C@H]2CC[C@@H]3CCN[C@H]32)cc1, calculated (isolated molecules, atoms numbered as in the SMILES, hydrogens last, ±0.4 kJ/mol)**

conformer: shape | energy above the lowest (kJ/mol)
1: C3-C4-S5-C6 -148°; C4-S5-C6-C7 152° | 0.00
2: C3-C4-S5-C6 -52°; C4-S5-C6-C7 171° | 6.39